Geometry and vibrations of COC[C@@H](N=O)C(C)C, C6H13NO2, computed (gas phase, Å, at the energy minimum)

22
COC[C@@H](N=O)C(C)C C6H13NO2
C 2.268 2.216 -1.434
O 1.352 1.856 -0.425
C -1.003 -0.988 0.229
H 1.514 -0.178 -0.707
O -1.436 2.066 1.284
H -0.588 -3.103 0.213
H 0.563 -2.160 1.156
H -2.571 -2.108 1.203
H -1.515 -0.959 -0.737
H 0.251 0.624 -1.666
H 3.064 1.470 -1.527
H 1.767 2.318 -2.401
H 0.201 0.413 1.386
C -0.033 -2.166 0.242
C -2.046 -1.162 1.329
H -1.566 -1.170 2.309
C -0.262 0.343 0.398
C 0.754 0.609 -0.690
N -1.275 1.429 0.273
H 2.701 3.170 -1.151
H 0.646 -2.158 -0.608
H -2.785 -0.363 1.324

Frequencies (harmonic, cm-1): 39, 77, 85, 94, 137, 211, 230, 236, 276, 328, 337, 362, 395, 463, 512, 609, 858, 865, 934, 963, 979, 996, 1056, 1095, 1160, 1165, 1182, 1195, 1207, 1239, 1272, 1284, 1336, 1358, 1379, 1409, 1422, 1428, 1480, 1494, 1501, 1504, 1508, 1513, 1522, 1524, 1595, 2985, 2997, 3032, 3034, 3037, 3039, 3054, 3058, 3107, 3113, 3125, 3128, 3146
Zero-point energy: 119.6 kcal/mol
Entropy at 298.15 K (vibrations below 60 cm^-1 counted as 60): 434.5 J/(mol K)
Rotational constants (GHz): 2.279, 1.064, 0.767